## Calculated bond dissociation enthalpies of CC(=O)NCCc1cccc(NC(C)=O)c1 (isolated molecules, 298.15 K, some bonds left out, ±0.6 kcal/mol)

bond: radicals formed, bond dissociation enthalpy (kcal/mol)
C-H: CC(=O)NCCc1cc[c]c(NC(C)=O)c1 + [H], 113.5
C-H: CC(=O)NCCc1[c]ccc(NC(C)=O)c1 + [H], 113.2
C-H: CC(=O)NCCc1c[c]cc(NC(C)=O)c1 + [H], 112.7
C-N: CC(=O)NCCc1c[c]ccc1 + CC([NH])=O, 111.5
C-H: CC(=O)NCCc1[c]c(NC(C)=O)ccc1 + [H], 110.2
N-H: CC(=O)[N]CCc1cccc(NC(C)=O)c1 + [H], 110.0
C-C: [CH2]CNC(C)=O + CC(=O)Nc1c[c]ccc1, 106.6
C-H: [CH2]C(=O)NCCc1cccc(NC(C)=O)c1 + [H], 100.1
C-N: C[C]=O + CC(=O)Nc1cccc(CC[NH])c1, 99.3
C-N: CC([NH])=O + [CH2]Cc1cccc(NC(C)=O)c1, 99.3
C-H: [CH2]C(=O)Nc1cccc(CCNC(C)=O)c1 + [H], 98.1
C-H: CC(=O)N[CH]Cc1cccc(NC(C)=O)c1 + [H], 95.2
C-C: [CH3] + CC(=O)Nc1cccc(CCN[C]=O)c1, 89.7
C-H: CC(=O)NC[CH]c1cccc(NC(C)=O)c1 + [H], 89.6
C-C: CC(=O)NCCc1cccc(N[C]=O)c1 + [CH3], 89.0
C-N: CC(=O)NCCc1cccc([NH])c1 + C[C]=O, 84.9
C-C: [CH2]NC(C)=O + [CH2]c1cccc(NC(C)=O)c1, 74.6